Electron affinities of radicals, calculated (isolated molecules, 298.15 K, ±2 kJ/mol)

radical: anion | electron affinity (kJ/mol)
CC#CC=N[CH]C(C)=O: CC#CC=N[CH-]C(C)=O | 194
[CH2]C(=O)CN=CC#CC: [CH2-]C(=O)CN=CC#CC | 197